# Computed deprotonation enthalpies (gas phase, 298.15 K, from a machine-learned potential, ±0.5 kcal/mol)

## CS(=O)(=O)C1CCCCC1=O

ion formed	atom	deprotonation enthalpy (kcal/mol)
CS(=O)(=O)[C-]1CCCCC1=O	C	342.2
CS(=O)(=O)C1CCC[CH-]C1=O	C	352.1
[CH2-]S(=O)(=O)C1CCCCC1=O	C	360.3

## C=Cc1cc2cccc(C(=O)OC)c2[nH]1

ion formed	atom	deprotonation enthalpy (kcal/mol)
C=Cc1cc2cccc(C(=O)OC)c2[n-]1	N	348.7

## O=C(CBr)C[N+](=O)[O-]

ion formed	atom	deprotonation enthalpy (kcal/mol)
O=C([CH-][N+](=O)[O-])CBr	C	323.5
O=C([CH-]Br)C[N+](=O)[O-]	C	341.6

## N#CC1CCN(CO)C1

ion formed	atom	deprotonation enthalpy (kcal/mol)
N#CC1CCN(C[O-])C1	O	361.4
N#C[C-]1CCN(CO)C1	C	370.3